Isomers (computed, isolated molecules, 298.15 K)

C14H23N3O3Si (±1.3 kJ/mol):

isomer: relative enthalpy (kJ/mol)
CCO[C@H]1C[C@@]2([Si](C)(C)C)C[C@H]2[C@H]1OC(=O)n1ccnn1: 4.8
CCO[C@H]1C[C@]2([Si](C)(C)C)C[C@@H]2[C@H]1OC(=O)n1ccnn1: 0.0

C15H13FN4O (±4 kJ/mol):

CN(c1cccnn1)c1cccc(Cc2cnco2)c1F: 184.5
CCc1cnc2ccc(C(=O)Nc3cn[nH]c3)cc2c1F: 0.0

C17H28O3S (±1.3 kJ/mol):

COC(=O)[C@]1(S)CC[C@H](CO[C@@]23CCCCC[C@H]2CC3)C1: 10.7
COC(=O)[C@]1(S)CC[C@@H](CO[C@]23CCCCC[C@@H]2CC3)C1: 10.3
COC(=O)[C@]1(S)CC[C@H](CO[C@]23CCCCC[C@@H]2CC3)C1: 2.6
COC(=O)[C@]1(S)CC[C@H](CO[C@]23CCCCC[C@H]2CC3)C1: 0.0

C11H14O3 (±1 kJ/mol):

O=C1[C@H](CCO)CC[C@@H]1c1ccco1: 4.5
O=C1[C@H](CCO)CC[C@H]1c1ccco1: 0.0

C7H8O2 (±1.7 kJ/mol):

C#CC[C@H]1C=CCOO1: 431.4
C=C[C@H]1C=C1C(=O)OC: 232.1
CC#CCC(=C=O)CO: 202.8
C=CCC#COC(C)=O: 191.2
C#C[C@H]1CO[C@H](C=O)C1: 182.2
CC#C/C=C\[C@H](O)C=O: 176.1
C#CCC(=O)OCC=C: 161.5
CC#CCC(=O)/C=C\O: 117.1
C=C(C)C#CCC(=O)O: 88.7
OC/C=C/c1ccco1: 65.9
C=C/C=C/C(=O)C(C)=O: 57.7
O=C[C@H]1CC=CC(=O)C1: 0.0

C8H16F2N2O (±2 kJ/mol):

NC[C@H]1CC[C@H](C(F)F)OCNC1: 24.6
CO[C@H]1NC[C@](C(C)C)(C(F)F)N1: 0.0

C4H8O2SSi (±0.8 kJ/mol):

O=C(/C=C/[SiH3])OCS: 2.2
O=C(/C=C\[SiH3])OCS: 0.0

C11H13ClO2 (±3 kJ/mol):

COc1ccc(/C=C/OCCCl)cc1: 170.9
OC(O)(Cc1ccc(Cl)cc1)C1CC1: 86.8
CC(=O)[C@H](CO)Cc1ccc(Cl)cc1: 40.5
CC(C)c1cccc(C(=O)OCCl)c1: 0.0